## Heats of reaction (calculated, isolated molecules, 298.15 K, ±1 kcal/mol)

reaction: type; ΔH (kcal/mol); Gibbs energy of reaction (kcal/mol); log10 K
- C=Cc1cc(Cc2ccccc2)cc(C(=O)O)c1 + methanol (CO) ⇌ C=Cc1cc(Cc2ccccc2)cc(C(=O)OC)c1 + water (O): esterification with methanol; -4.9; -3.6; 2.6